**Reaction energies, computed (isolated molecules, 298.15 K, ±0.03 eV)**

reaction: type; heat of reaction (eV)
- COC(=O)NC[N+](=O)[O-] + chlorine (ClCl) -> COC(=O)NC(Cl)[N+](=O)[O-] + hydrogen chloride (Cl): chlorination of a saturated carbon; -1.003
- COC(=O)NC[N+](=O)[O-] + chlorine (ClCl) -> O=C(NC[N+](=O)[O-])OCCl + hydrogen chloride (Cl): chlorination of a saturated carbon; -1.146
- COc1nc(Cl)co1 + chlorine (ClCl) -> COc1nc(Cl)c(Cl)o1 + hydrogen chloride (Cl): chlorination of the aromatic ring; -1.062
- COc1nc(Cl)co1 + nitric acid (O[N+](=O)[O-]) -> COc1nc(Cl)c([N+](=O)[O-])o1 + water (O): nitration of the aromatic ring with nitric acid; -0.920
- CSCC#CCCO + chlorine (ClCl) -> CSC(Cl)C#CCCO + hydrogen chloride (Cl): chlorination of a saturated carbon; -1.133
- CSCC#CCCO + methane (C) -> CC#CCCO + dimethyl sulfide (CSC): exchange of groups with methane; 0.097
- CC(=O)Oc1cnco1 + methane (C) -> ethane (CC) + O=COc1cnco1: exchange of groups with methane; 0.465
- CC(=O)Oc1cnco1 + water (O) -> acetic acid (CC(=O)O) + Oc1cnco1: hydrolysis of the C(=O)-O bond; -0.095
- CNc1c[nH]nn1 + chlorine (ClCl) -> CNc1nn[nH]c1Cl + hydrogen chloride (Cl): chlorination of the aromatic ring; -1.053
- CNc1c[nH]nn1 + nitric acid (O[N+](=O)[O-]) -> CNc1nn[nH]c1[N+](=O)[O-] + water (O): nitration of the aromatic ring with nitric acid; -1.263
- C#Cc1cnc(N)nc1 + nitric acid (O[N+](=O)[O-]) -> C#Cc1cnc(N)nc1[N+](=O)[O-] + water (O): nitration of the aromatic ring with nitric acid; -1.045
- C#Cc1cnc(N)nc1 + methane (C) -> acetylene (C#C) + Cc1cnc(N)nc1: exchange of groups with methane; 0.363